# Computed bond lengths and angles (gas phase, atoms numbered as in the SMILES, hydrogens last)

## CN(C)C[C@@](C)(O)C#N

| bond | length (Å) |
| --- | --- |
| C1-N2 | 1.459 |
| N2-C3 | 1.456 |
| N2-C4 | 1.456 |
| C4-C5 | 1.538 |
| C5-C6 | 1.519 |
| C5-O7 | 1.405 |
| C5-C8 | 1.488 |
| C8#N9 | 1.157 |
| C1-H10 | 1.099 |
| C1-H11 | 1.088 |
| C1-H12 | 1.086 |
| C3-H13 | 1.088 |
| C3-H14 | 1.099 |
| C3-H15 | 1.088 |
| C4-H16 | 1.097 |
| C4-H17 | 1.090 |
| C6-H18 | 1.088 |
| C6-H19 | 1.087 |
| C6-H20 | 1.089 |
| O7-H21 | 0.971 |

| angle | value (degrees) |
| --- | --- |
| C1-N2-C3 | 109.9 |
| C1-N2-C4 | 112.3 |
| C3-N2-C4 | 111.3 |
| N2-C4-C5 | 111.0 |
| C4-C5-C6 | 110.9 |
| C4-C5-O7 | 108.6 |
| C4-C5-C8 | 110.5 |
| C6-C5-O7 | 108.6 |
| C6-C5-C8 | 108.3 |
| O7-C5-C8 | 109.8 |
| C5-C8-N9 | 178.8 |

## O=C(Nc1cnccn1)c1ncn[nH]1

| bond | length (Å) |
| --- | --- |
| O1=C2 | 1.218 |
| C2-N3 | 1.356 |
| N3-C4 | 1.395 |
| C4:C5 | 1.402 |
| C5:N6 | 1.330 |
| N6:C7 | 1.334 |
| C7:C8 | 1.387 |
| C8:N9 | 1.332 |
| C2-C10 | 1.480 |
| C10:N11 | 1.321 |
| N11:C12 | 1.358 |
| C12:N13 | 1.325 |
| N13:N14 | 1.344 |
| N9:C4 | 1.328 |
| N14:C10 | 1.338 |
| N3-H15 | 1.012 |
| C5-H16 | 1.077 |
| C7-H17 | 1.081 |
| C8-H18 | 1.081 |
| C12-H19 | 1.075 |
| N14-H20 | 1.006 |

| angle | value (degrees) |
| --- | --- |
| O1-C2-N3 | 126.9 |
| O1-C2-C10 | 120.7 |
| N3-C2-C10 | 112.4 |
| C2-N3-C4 | 128.0 |
| N3-C4-C5 | 124.0 |
| N3-C4-N9 | 113.6 |
| C5-C4-N9 | 122.4 |
| C4-C5-N6 | 120.6 |
| C5-N6-C7 | 117.2 |
| N6-C7-C8 | 121.6 |
| C7-C8-N9 | 121.9 |
| C8-N9-C4 | 116.3 |
| C2-C10-N11 | 127.8 |
| C2-C10-N14 | 121.9 |

## OCCNc1cccc(Cc2ccccc2)c1

| bond | length (Å) |
| --- | --- |
| O1-C2 | 1.413 |
| C2-C3 | 1.521 |
| C3-N4 | 1.454 |
| N4-C5 | 1.396 |
| C5:C6 | 1.402 |
| C6:C7 | 1.383 |
| C7:C8 | 1.395 |
| C8:C9 | 1.389 |
| C9-C10 | 1.512 |
| C10-C11 | 1.508 |
| C11:C12 | 1.392 |
| C12:C13 | 1.394 |
| C13:C14 | 1.389 |
| C14:C15 | 1.393 |
| C15:C16 | 1.388 |
| C9:C17 | 1.397 |
| C17:C5 | 1.393 |
| C16:C11 | 1.397 |
| O1-H18 | 0.962 |
| C2-H19 | 1.089 |
| C2-H20 | 1.094 |
| C3-H21 | 1.095 |
| C3-H22 | 1.089 |
| N4-H23 | 1.005 |
| C6-H24 | 1.083 |
| C7-H25 | 1.081 |
| C8-H26 | 1.082 |
| C10-H27 | 1.092 |
| C10-H28 | 1.091 |
| C12-H29 | 1.083 |
| C13-H30 | 1.081 |
| C14-H31 | 1.081 |
| C15-H32 | 1.081 |
| C16-H33 | 1.083 |
| C17-H34 | 1.081 |

| angle | value (degrees) |
| --- | --- |
| O1-C2-C3 | 110.7 |
| C2-C3-N4 | 111.0 |
| C3-N4-C5 | 121.0 |
| N4-C5-C6 | 119.0 |
| N4-C5-C17 | 122.2 |
| C6-C5-C17 | 118.8 |
| C5-C6-C7 | 120.3 |
| C6-C7-C8 | 120.7 |
| C7-C8-C9 | 119.6 |
| C8-C9-C10 | 121.1 |
| C8-C9-C17 | 119.7 |
| C10-C9-C17 | 119.2 |
| C9-C10-C11 | 112.7 |
| C10-C11-C12 | 121.3 |

## N[C@@H]1COCS1

| bond | length (Å) |
| --- | --- |
| N1-C2 | 1.441 |
| C2-C3 | 1.522 |
| C3-O4 | 1.417 |
| O4-C5 | 1.402 |
| C5-S6 | 1.840 |
| S6-C2 | 1.846 |
| N1-H7 | 1.011 |
| N1-H8 | 1.013 |
| C2-H9 | 1.087 |
| C3-H10 | 1.094 |
| C3-H11 | 1.086 |
| C5-H12 | 1.092 |
| C5-H13 | 1.085 |

| angle | value (degrees) |
| --- | --- |
| N1-C2-C3 | 110.5 |
| N1-C2-S6 | 116.0 |
| C3-C2-S6 | 102.1 |
| C2-C3-O4 | 106.7 |
| C3-O4-C5 | 107.2 |
| O4-C5-S6 | 107.2 |
| C5-S6-C2 | 90.8 |

## C[C@@H]1C(=O)OC[C@H]1C#N

| bond | length (Å) |
| --- | --- |
| C1-C2 | 1.514 |
| C2-C3 | 1.520 |
| C3=O4 | 1.193 |
| C3-O5 | 1.360 |
| O5-C6 | 1.430 |
| C6-C7 | 1.532 |
| C7-C8 | 1.457 |
| C8#N9 | 1.156 |
| C7-C2 | 1.530 |
| C1-H10 | 1.087 |
| C1-H11 | 1.089 |
| C1-H12 | 1.088 |
| C2-H13 | 1.094 |
| C6-H14 | 1.085 |
| C6-H15 | 1.090 |
| C7-H16 | 1.092 |

| angle | value (degrees) |
| --- | --- |
| C1-C2-C3 | 113.1 |
| C1-C2-C7 | 116.2 |
| C3-C2-C7 | 101.5 |
| C2-C3-O4 | 127.7 |
| C2-C3-O5 | 109.7 |
| O4-C3-O5 | 122.6 |
| C3-O5-C6 | 110.4 |
| O5-C6-C7 | 104.5 |
| C6-C7-C8 | 113.3 |
| C6-C7-C2 | 101.6 |
| C8-C7-C2 | 114.2 |
| C7-C8-N9 | 178.9 |